Isomers of C11H11N3O2 (computed, isolated molecules, 298.15 K, ±0.03 eV)

isomer	ΔH relative to the lowest isomer listed (eV)
CCc1cc(-c2ccc([N+](=O)[O-])cc2)[nH]n1	4.444
CC(=O)Oc1cc(-c2ccc(N)cc2)n[nH]1	1.630
COC(=O)c1cc(-c2ccc(N)cc2)[nH]n1	1.630
CC(=O)Oc1cc(-c2ccc(N)cc2)[nH]n1	1.605
COC(=O)c1cc(-c2ccc(N)cc2)n[nH]1	1.522
CC(=O)N[C@H](C#N)NC(=O)c1ccccc1	1.060
CC(=O)Nc1cccc(C(=O)NCC#N)c1	0.994
CC(=O)Nc1cccc(NC(=O)CC#N)c1	0.839
CC(=O)NCNC(=O)c1cccc(C#N)c1	0.739
CC(=O)NCC(=O)Nc1cccc(C#N)c1	0.738
CC(=O)Nc1cccc2cc(C(N)=O)[nH]c12	0.080
CC(=O)Nc1cc2cccc(C(N)=O)c2[nH]1	0.000